## Bond strengths, calculated (isolated molecules, 298.15 K, some bonds left out, machine-learned potential, ±1.9 kJ/mol)

### O=CC1CCC1CO

bond,radicals formed,bond dissociation enthalpy (kJ/mol)
C-C,[CH]=O + OCC1[CH]CC1,358
C-C,O=CC1[CH]CC1 + [CH2]O,370
C-H,O=[C]C1CCC1CO + [H],373
C-H,O=C[C]1CCC1CO + [H],378
C-O,[CH2]C1CCC1C=O + [OH],395
C-H,O=CC1CCC1[CH]O + [H],395
C-H,O=CC1CC[C]1CO + [H],409
C-H,O=CC1[CH]CC1CO + [H],418
C-H,O=CC1C[CH]C1CO + [H],420
O-H,[O]CC1CCC1C=O + [H],439

### BrC1CCCNC1

bond,radicals formed,bond dissociation enthalpy (kJ/mol)
C-Br,[Br] + [CH]1CCCNC1,306
C-H,BrC1CC[CH]NC1 + [H],386
C-H,BrC1[CH]CCNC1 + [H],401
N-H,BrC1CCC[N]C1 + [H],402
C-H,Br[C]1CCCNC1 + [H],411
C-H,BrC1C[CH]CNC1 + [H],418

### O=C1CC(c2ccc(Cl)cc2)N1

bond,radicals formed,bond dissociation enthalpy (kJ/mol)
C-H,O=C1C[C](c2ccc(Cl)cc2)N1 + [H],359
C-Cl,O=C1CC(c2cc[c]cc2)N1 + [Cl],406
C-H,O=C1[CH]C(c2ccc(Cl)cc2)N1 + [H],423
C-C,O=C1C[CH]N1 + Clc1cc[c]cc1,431
N-H,O=C1CC(c2ccc(Cl)cc2)[N]1 + [H],458
C-H,O=C1CC(c2[c]cc(Cl)cc2)N1 + [H],473
C-H,O=C1CC(c2c[c]c(Cl)cc2)N1 + [H],479